**Tautomers, calculated (isolated molecules, 298.15 K, machine-learned potential, ±2 kJ/mol)**

tautomer A,tautomer B,ΔH (A to B) (kJ/mol),ΔG (A to B) (kJ/mol),B at equilibrium (%)
O=C1CCC(C2CC2)CC1C(F)(F)F,OC1=C(C(F)(F)F)CC(C2CC2)CC1,27,28,<1
O=C1CCC(C2CC2)CC1C(F)(F)F,OC1=CCC(C2CC2)CC1C(F)(F)F,37,37,<1
O=C1CCC(C2CC2)CC1F,OC1=CCC(C2CC2)CC1F,31,32,<1
O=C1CCC(C2CC2)CC1F,OC1=C(F)CC(C2CC2)CC1,29,29,<1
O=C1CCC(C2CC2)CC1S,OC1CCC(C2CC2)CC1=S,54,56,<1
O=C1CCC(C2CC2)CC1S,OC1=CCC(C2CC2)CC1S,34,36,<1
O=C1CCC(C2CC2)CC1S,OC1=C(S)CC(C2CC2)CC1,18,18,<1
O=C1CCC(C2CC2)CC1S,OC1CCC(C2CC2)C=C1S,51,50,<1